Conformers, calculated (isolated molecules, atoms numbered as in the SMILES, hydrogens last, ±0.004 eV)

OB(O)CC(O)(O)[SiH3]:

conformer,shape,ΔE (eV)
1,H9-O1-B2-O3 175°; O1-B2-O3-H10 -3°; O1-B2-C4-C5 -28°; B2-C4-C5-O6 -62°; C4-C5-O6-H13 49°; hydrogen bond O1-H···O7 1.92 Å,0.000
2,H9-O1-B2-O3 177°; O1-B2-O3-H10 -4°; O1-B2-C4-C5 125°; B2-C4-C5-O6 -55°; C4-C5-O6-H13 171°; hydrogen bond O7-H···O3 1.99 Å,0.033
3,H9-O1-B2-O3 174°; O1-B2-O3-H10 177°; O1-B2-C4-C5 -30°; B2-C4-C5-O6 -58°; C4-C5-O6-H13 52°; hydrogen bond O1-H···O7 1.94 Å,0.102
4,H9-O1-B2-O3 -178°; O1-B2-O3-H10 -180°; O1-B2-C4-C5 33°; B2-C4-C5-O6 -55°; C4-C5-O6-H13 179°; hydrogen bond O1-H···O6 1.95 Å,0.231

C[C@@](N)(O)Cc1ccc(C#N)cc1:

conformer,shape,ΔE (eV)
1,C1-C2-N3-H17 179°; C1-C2-O4-H19 -177°; C1-C2-C5-C6 -179°; C2-C5-C6-C7 87°,0.000
2,C1-C2-N3-H17 173°; C1-C2-O4-H19 -61°; C1-C2-C5-C6 175°; C2-C5-C6-C7 -98°,0.021
3,C1-C2-N3-H17 175°; C1-C2-O4-H19 56°; C1-C2-C5-C6 -63°; C2-C5-C6-C7 95°,0.028
4,C1-C2-N3-H17 50°; C1-C2-O4-H19 -166°; C1-C2-C5-C6 65°; C2-C5-C6-C7 89°,0.049
5,C1-C2-N3-H17 177°; C1-C2-O4-H19 46°; C1-C2-C5-C6 174°; C2-C5-C6-C7 81°,0.054

CC(=O)CC[C@@H](O)S(C)(=O)=O:

conformer,shape,ΔE (eV)
1,C1-C2-C4-C5 -169°; C2-C4-C5-C6 57°; C4-C5-C6-O7 -82°; C5-C6-O7-H20 36°; C5-C6-S8-C9 174°; hydrogen bond O7-H···O3 1.78 Å,0.000
2,C1-C2-C4-C5 -166°; C2-C4-C5-C6 -84°; C4-C5-C6-O7 53°; C5-C6-O7-H20 26°; C5-C6-S8-C9 -177°; hydrogen bond O7-H···O3 1.91 Å,0.103
3,C1-C2-C4-C5 -179°; C2-C4-C5-C6 -177°; C4-C5-C6-O7 66°; C5-C6-O7-H20 174°; C5-C6-S8-C9 -52°,0.159